Isomers of C7H9NO2 (computed, isolated molecules, 298.15 K, from a machine-learned potential, ±0.2 kcal/mol):

isomer,enthalpy above the lowest of these (kcal/mol)
C#C/C(CC(=O)OC)=N\C,0.0
C#C/C(CC(=O)OC)=N/C,3.9